Vibrations (computed, gas phase, harmonic):

**COC(=O)N(C(C)=O)c1nnc(F)c(C(C)=O)c1CN, C11H13FN4O4**

Vibrational wavenumbers, cm⁻¹: 29, 49, 55, 66, 83, 88, 107, 115, 126, 133, 146, 151, 178, 188, 191, 223, 250, 287, 300, 343, 351, 371, 406, 412, 417, 436, 460, 524, 561, 574, 598, 611, 647, 655, 681, 700, 781, 793, 818, 835, 892, 942, 977, 982, 1013, 1025, 1056, 1067, 1072, 1098, 1143, 1154, 1188, 1200, 1217, 1236, 1281, 1288, 1321, 1334, 1338, 1392, 1416, 1419, 1423, 1452, 1461, 1474, 1482, 1483, 1484, 1498, 1509, 1518, 1600, 1618, 1657, 1757, 1768, 1811, 3041, 3052, 3072, 3073, 3105, 3132, 3153, 3159, 3166, 3180, 3189, 3498, 3591
Zero-point energy: 156.1 kcal/mol
Entropy at 298.15 K (vibrations below 60 cm^-1 counted as 60): 614.5 J/(mol K)
Rotational constants (GHz): 0.546, 0.251, 0.217

**COC(=O)N(C(N)=O)[C@@]1(CCO)SC[C@@]2(C)CCN[C@H]21, C12H21N3O4S**

Vibrational wavenumbers, cm⁻¹: 42, 55, 63, 76, 87, 124, 141, 154, 169, 186, 198, 208, 217, 234, 248, 259, 274, 310, 322, 351, 356, 362, 406, 425, 441, 458, 467, 485, 498, 537, 586, 614, 620, 642, 662, 694, 733, 753, 779, 784, 809, 828, 836, 876, 894, 911, 926, 954, 963, 975, 992, 1001, 1024, 1048, 1067, 1085, 1108, 1124, 1126, 1137, 1150, 1168, 1185, 1188, 1202, 1228, 1236, 1240, 1254, 1271, 1280, 1302, 1307, 1338, 1354, 1362, 1382, 1390, 1402, 1410, 1420, 1448, 1459, 1468, 1482, 1487, 1495, 1496, 1501, 1504, 1505, 1510, 1512, 1605, 1738, 1774, 3020, 3021, 3038, 3040, 3044, 3062, 3064, 3084, 3089, 3094, 3098, 3103, 3105, 3112, 3121, 3151, 3176, 3511, 3534, 3709, 3735
Zero-point energy: 216.8 kcal/mol
Entropy at 298.15 K (vibrations below 60 cm^-1 counted as 60): 594.6 J/(mol K)
Rotational constants (GHz): 0.417, 0.328, 0.274

**COC(=O)N(C)/C=C/c1nnc[nH]1, C7H10N4O2**

Vibrational wavenumbers, cm⁻¹: 35, 52, 74, 100, 120, 145, 168, 203, 208, 268, 278, 312, 384, 387, 480, 512, 580, 659, 670, 723, 779, 818, 831, 843, 873, 964, 978, 1012, 1028, 1042, 1096, 1114, 1161, 1190, 1199, 1229, 1246, 1283, 1317, 1367, 1378, 1424, 1443, 1463, 1493, 1497, 1507, 1512, 1523, 1535, 1578, 1720, 1778, 3044, 3071, 3105, 3157, 3183, 3210, 3218, 3225, 3276, 3674
Zero-point energy: 114.0 kcal/mol
Entropy at 298.15 K (vibrations below 60 cm^-1 counted as 60): 473.9 J/(mol K)
Rotational constants (GHz): 2.699, 0.311, 0.280